## Computed vibrations (isolated molecules, harmonic)

### C#C[C@@H](O)[C@@H]1CCC[C@@H](C(=O)OC)N1, C10H15NO3

Frequencies (harmonic, cm-1): 34, 53, 54, 101, 122, 152, 177, 182, 213, 235, 245, 267, 328, 335, 364, 423, 446, 472, 508, 559, 581, 602, 606, 644, 677, 804, 829, 839, 870, 882, 929, 942, 957, 1005, 1046, 1082, 1088, 1110, 1112, 1127, 1166, 1186, 1207, 1216, 1229, 1258, 1261, 1299, 1317, 1342, 1352, 1363, 1369, 1385, 1393, 1396, 1430, 1476, 1479, 1491, 1496, 1506, 1508, 1520, 1789, 2168, 2946, 3023, 3030, 3039, 3041, 3058, 3065, 3090, 3114, 3119, 3147, 3180, 3461, 3520, 3846
Zero-point energy: 641.7 kJ/mol
Entropy at 298.15 K (vibrations below 60 cm^-1 counted as 60): 500.0 J/(mol K)
Rotational constants (GHz): 0.885, 0.568, 0.405

### C#C[C@@H](O)[C@H]1CCC[C@@H](C(=O)OC)N1, C10H15NO3

Frequencies (harmonic, cm-1): 33, 54, 84, 102, 113, 151, 155, 181, 210, 249, 282, 298, 319, 339, 391, 428, 472, 488, 502, 544, 568, 642, 650, 667, 732, 779, 836, 857, 869, 890, 912, 954, 970, 1007, 1018, 1054, 1082, 1114, 1136, 1161, 1170, 1186, 1193, 1220, 1237, 1258, 1278, 1294, 1308, 1334, 1357, 1362, 1374, 1386, 1402, 1415, 1438, 1480, 1483, 1492, 1497, 1501, 1504, 1509, 1796, 2166, 2910, 2948, 3022, 3046, 3047, 3067, 3075, 3085, 3100, 3118, 3150, 3182, 3462, 3500, 3742
Zero-point energy: 642.3 kJ/mol
Entropy at 298.15 K (vibrations below 60 cm^-1 counted as 60): 496.3 J/(mol K)
Rotational constants (GHz): 1.057, 0.432, 0.338

### C#C[C@@H](O)[C@@H]1CCCS1, C7H10OS

Frequencies (harmonic, cm-1): 62, 83, 127, 205, 241, 276, 294, 401, 456, 479, 507, 547, 644, 675, 687, 701, 739, 841, 874, 913, 938, 991, 1011, 1044, 1068, 1121, 1140, 1191, 1230, 1268, 1279, 1302, 1314, 1344, 1366, 1382, 1436, 1488, 1491, 1507, 2180, 3010, 3048, 3057, 3068, 3075, 3101, 3119, 3133, 3462, 3732
Zero-point energy: 410.6 kJ/mol
Entropy at 298.15 K (vibrations below 60 cm^-1 counted as 60): 397.1 J/(mol K)
Rotational constants (GHz): 2.619, 0.965, 0.821

### C#C[C@@H](O)[C@H]1CCCS1, C7H10OS

Frequencies (harmonic, cm-1): 63, 75, 124, 202, 236, 271, 298, 398, 438, 506, 514, 561, 636, 652, 672, 702, 710, 871, 891, 915, 928, 994, 1020, 1046, 1066, 1113, 1138, 1193, 1221, 1258, 1288, 1296, 1316, 1341, 1360, 1381, 1434, 1488, 1491, 1508, 2172, 3049, 3051, 3061, 3065, 3074, 3098, 3110, 3130, 3464, 3739
Zero-point energy: 410.5 kJ/mol
Entropy at 298.15 K (vibrations below 60 cm^-1 counted as 60): 398.0 J/(mol K)
Rotational constants (GHz): 2.620, 0.981, 0.869

### C#C[C@@H](O)CC1(/N=C/c2nc(C=O)nnc2O)CC1, C12H12N4O3

Frequencies (harmonic, cm-1): 21, 22, 71, 77, 86, 100, 123, 157, 165, 182, 214, 221, 239, 244, 277, 304, 348, 388, 401, 422, 424, 431, 453, 519, 529, 562, 624, 649, 651, 673, 680, 690, 750, 780, 800, 821, 851, 853, 880, 914, 918, 956, 982, 994, 999, 1016, 1019, 1047, 1056, 1080, 1102, 1161, 1195, 1204, 1223, 1261, 1287, 1302, 1328, 1349, 1364, 1382, 1404, 1406, 1422, 1443, 1468, 1469, 1478, 1510, 1572, 1586, 1689, 1776, 2170, 2991, 3018, 3052, 3081, 3102, 3142, 3144, 3230, 3242, 3313, 3458, 3831
Zero-point energy: 609.0 kJ/mol
Entropy at 298.15 K (vibrations below 60 cm^-1 counted as 60): 564.4 J/(mol K)
Rotational constants (GHz): 0.727, 0.205, 0.180